Heats of reaction (calculated, gas phase, 298.15 K, ±0.4 to 1.1 kcal/mol)

| reaction | type | reaction enthalpy (kcal/mol) | ΔG (kcal/mol) |
| --- | --- | --- | --- |
| C#Cc1cc(C=O)cc(C(C)(C)C)c1 + hydrogen, [H][H] ⇌ C#Cc1cc(CO)cc(C(C)(C)C)c1 | hydrogenation of the C=O bond | -13.8 | -5.5 |
| C#Cc1cc(C=O)cc(C(C)(C)C)c1 + hydroxylamine, NO ⇌ C#Cc1cc(C=NO)cc(C(C)(C)C)c1 + water, O | oxime formation | -12.4 | -11.2 |
| CC(C)CC=CCO + chlorine, ClCl ⇌ CC(C)C(Cl)C=CCO + hydrogen chloride, Cl | chlorination of a saturated carbon | -30.5 | -29.8 |
| CC(C)CC=CCO + water, O ⇌ CC(C)CCC(O)CO | addition of water to the C=C bond | -11.1 | 0.6 |
| CC(C)(C)c1ccc(C2CC2)[nH]1 + chlorine, ClCl ⇌ CC(C)(C)c1[nH]c(C2CC2)cc1Cl + hydrogen chloride, Cl | chlorination of the aromatic ring | -27.4 | -26.6 |
| CC(C)(C)c1ccc(C2CC2)[nH]1 + chlorine, ClCl ⇌ CC(C)(C)c1ccc(C2(Cl)CC2)[nH]1 + hydrogen chloride, Cl | chlorination of a saturated carbon | -29.9 | -29.0 |
| O=S(=O)(Nc1ccsn1)C1CCC2NCCC2C1 + chlorine, ClCl ⇌ O=S(=O)(Nc1nscc1Cl)C1CCC2NCCC2C1 + hydrogen chloride, Cl | chlorination of the aromatic ring | -24.9 | -24.8 |
| O=S(=O)(Nc1ccsn1)C1CCC2NCCC2C1 + nitric acid, O[N+](=O)[O-] ⇌ O=[N+]([O-])c1cc(NS(=O)(=O)C2CCC3NCCC3C2)ns1 + water, O | nitration of the aromatic ring with nitric acid | -21.9 | -20.3 |
| aminomethylcyclopropane, NCC1CC1 + methane, C ⇌ methylcyclopropane, CC1CC1 + methylamine, CN | exchange of groups with methane | 4.9 | 3.1 |
| aminomethylcyclopropane, NCC1CC1 + hydrogen, [H][H] ⇌ CC(C)CN | opening of the three-membered ring with hydrogen | -37.4 | -29.5 |
| COC(=O)N1CCOC(CN)C1 + water, O ⇌ methanol, CO + NCC1CN(C(=O)O)CCO1 | hydrolysis of the C(=O)-O bond | 4.1 | 2.9 |
| COC(=O)N1CCOC(CN)C1 + chlorine, ClCl ⇌ COC(=O)N1CCOC(Cl)(CN)C1 + hydrogen chloride, Cl | chlorination of a saturated carbon | -35.1 | -33.9 |
| NC1CC(O)OC1=O + chlorine, ClCl ⇌ NC1C(=O)OC(O)C1Cl + hydrogen chloride, Cl | chlorination of a saturated carbon | -27.6 | -27.0 |
| NC1CC(O)OC1=O ⇌ NC1C=COC1=O + water, O | loss of water | 18.8 | 6.7 |
| NCc1cnc(C=O)cn1 + chlorine, ClCl ⇌ NCc1ncc(C=O)nc1Cl + hydrogen chloride, Cl | chlorination of the aromatic ring | -30.3 | -29.7 |
| NCc1cnc(C=O)cn1 + chlorine, ClCl ⇌ NCc1cnc(C=O)c(Cl)n1 + hydrogen chloride, Cl | chlorination of the aromatic ring | -26.8 | -26.1 |
| CSCNC(=O)NCNC(C)=O + hydrogen peroxide, OO ⇌ CC(=O)NCNC(=O)NCS(C)=O + water, O | oxidation of the sulfur atom with hydrogen peroxide | -52.6 | -50.9 |
| N#CC1CCC2CCCCC12 + chlorine, ClCl ⇌ N#CC1C(Cl)CC2CCCCC21 + hydrogen chloride, Cl | chlorination of a saturated carbon | -29.3 | -28.4 |
| N#CC1CCC2CCCCC12 + chlorine, ClCl ⇌ N#CC1CCC2CCCC(Cl)C12 + hydrogen chloride, Cl | chlorination of a saturated carbon | -31.9 | -31.2 |
| C#CC(Nc1ccc([N+](=O)[O-])cc1)C(=O)O + 3 hydrogen, [H][H] ⇌ C#CC(Nc1ccc(N)cc1)C(=O)O + 2 water, O | reduction of the nitro group with hydrogen | -105.6 | -102.3 |
| C#CC(Nc1ccc([N+](=O)[O-])cc1)C(=O)O + hydrogen, [H][H] ⇌ C=CC(Nc1ccc([N+](=O)[O-])cc1)C(=O)O | hydrogenation of the C#C bond to C=C | -45.5 | -36.2 |
| C1CCC2NOCC2C1 + chlorine, ClCl ⇌ ClC1CCC2CONC2C1 + hydrogen chloride, Cl | chlorination of a saturated carbon | -32.7 | -31.7 |
| C1CCC2NOCC2C1 + chlorine, ClCl ⇌ ClC1ONC2CCCCC21 + hydrogen chloride, Cl | chlorination of a saturated carbon | -33.8 | -32.9 |